## Tautomers (computed, gas phase, 298.15 K, ±0.2 to 0.7 kcal/mol)

tautomer A: tautomer B, ΔH (A to B) (kcal/mol), ΔG (A to B) (kcal/mol)
- C=C(O)OCC(O)CCO: CC(=O)OCC(O)CCO, -27.4, -27.1
- NCCC=S: NCC=CS, -0.9, -0.5
- N#CN1CCN(C(=N)O)CC1: N#CN1CCN(C(N)=O)CC1, -15.2, -15.1
- CC(O)=CC(C)(N)O: CC(=O)CC(C)(N)O, -9.5, -9.9
- C=C(O)CC(C)(N)O: CC(=O)CC(C)(N)O, -11.4, -12.3
- C=C(O)C=C(O)CC(O)c1ccc(F)cc1: CC(=O)CC(=O)CC(O)c1ccc(F)cc1, -15.8, -16.7
- CC(=O)C=C(O)CC(O)c1ccc(F)cc1: CC(=O)CC(=O)CC(O)c1ccc(F)cc1, 2.3, 1.9
- CC(O)=CC(=O)CC(O)c1ccc(F)cc1: CC(=O)CC(=O)CC(O)c1ccc(F)cc1, 1.7, 1.2
- C=C(O)CC(O)=CC(O)c1ccc(F)cc1: CC(=O)CC(=O)CC(O)c1ccc(F)cc1, -20.4, -21.3
- N=C(O)c1nc(Cl)cc(Cl)n1: NC(=O)c1nc(Cl)cc(Cl)n1, -11.4, -12.0